Bonds broken and formed, calculated (isolated molecules, 298.15 K, bond dissociation enthalpies in kcal/mol, ±0.5 kcal/mol):

C=C=Cc1ccccc1 + ClCl → ClC=C=Cc1ccccc1 + Cl: ΔH -26.3 kcal/mol
  broken: C-H in C=C=Cc1ccccc1 84.1, Cl-Cl in ClCl 57.8
  formed: C-Cl in ClC=C=Cc1ccccc1 65.2, H-Cl in Cl 103.0